## Conformers, computed (gas phase, atoms numbered as in the SMILES, hydrogens last, ±0.4 kJ/mol)

### NS(=O)(=O)[C@@H]1NCCCC[C@@H]1OC(F)(F)F

conformer: shape | relative energy (kJ/mol)
- 1: H17-N1-S2-O3 4°; N1-S2-C5-N6 52°; C10-C11-O12-C13 104°; C11-O12-C13-F14 -177° | 0.0
- 2: H17-N1-S2-O3 -17°; N1-S2-C5-N6 -63°; C10-C11-O12-C13 101°; C11-O12-C13-F14 -62° | 1.3
- 3: H17-N1-S2-O3 107°; N1-S2-C5-N6 58°; C10-C11-O12-C13 84°; C11-O12-C13-F14 54° | 2.2
- 4: H17-N1-S2-O3 16°; N1-S2-C5-N6 -177°; C10-C11-O12-C13 92°; C11-O12-C13-F14 -52° | 8.4
- 5: H17-N1-S2-O3 110°; N1-S2-C5-N6 -68°; C10-C11-O12-C13 93°; C11-O12-C13-F14 -179° | 9.7

### NS(=O)(=O)C1NCCCN1

- 1: H11-N1-S2-O3 52°; N1-S2-C5-N6 -59°; S2 on C5 equatorial | 0.0
- 2: H11-N1-S2-O3 106°; N1-S2-C5-N6 -61°; S2 on C5 equatorial | 15.6
- 3: H11-N1-S2-O3 5°; N1-S2-C5-N6 64°; S2 on C5 equatorial | 26.7
- 4: H11-N1-S2-O3 133°; N1-S2-C5-N6 70° | 27.9

### NS(=O)(=O)[C@@H]1NCN(C(=O)NC(F)(F)n2cccn2)[C@@H]2CCC[C@@H]21

- 1: H25-N1-S2-O3 -55°; N1-S2-C5-N6 -65°; C7-N8-C9-O10 120°; N8-C9-N11-C12 155°; C9-N11-C12-F13 76° | 0.0
- 2: H25-N1-S2-O3 -135°; N1-S2-C5-N6 -56°; C7-N8-C9-O10 5°; N8-C9-N11-C12 164°; C9-N11-C12-F13 70° | 2.6
- 3: H25-N1-S2-O3 -7°; N1-S2-C5-N6 -171°; C7-N8-C9-O10 2°; N8-C9-N11-C12 -165°; C9-N11-C12-F13 51°; hydrogen bond N11-H···N19 2.07 Å | 7.4
- 4: H25-N1-S2-O3 127°; N1-S2-C5-N6 46°; C7-N8-C9-O10 128°; N8-C9-N11-C12 -174°; C9-N11-C12-F13 54°; hydrogen bond N11-H···N19 2.10 Å | 8.4
- 5: H25-N1-S2-O3 10°; N1-S2-C5-N6 45°; C7-N8-C9-O10 -19°; N8-C9-N11-C12 -159°; C9-N11-C12-F13 -74° | 11.1

### NS(=O)(=O)[C@@H]1NCN(C(=O)NC(F)(F)n2cccn2)[C@@H]2CCC[C@H]21

- 1: H25-N1-S2-O3 41°; N1-S2-C5-N6 -54°; C7-N8-C9-O10 142°; N8-C9-N11-C12 145°; C9-N11-C12-F13 80° | 0.0
- 2: H25-N1-S2-O3 -20°; N1-S2-C5-N6 -55°; C7-N8-C9-O10 -14°; N8-C9-N11-C12 163°; C9-N11-C12-F13 71° | 3.0
- 3: H25-N1-S2-O3 8°; N1-S2-C5-N6 -57°; C7-N8-C9-O10 152°; N8-C9-N11-C12 -167°; C9-N11-C12-F13 175° | 11.2
- 4: H25-N1-S2-O3 128°; N1-S2-C5-N6 -169°; C7-N8-C9-O10 150°; N8-C9-N11-C12 -167°; C9-N11-C12-F13 -69° | 13.2
- 5: H25-N1-S2-O3 -3°; N1-S2-C5-N6 67°; C7-N8-C9-O10 151°; N8-C9-N11-C12 -167°; C9-N11-C12-F13 174° | 13.8

### NS(=O)(=O)[C@@H]1NCN(C(=O)NC(F)(F)n2cccn2)[C@H]2CCC[C@@H]12

- 1: H25-N1-S2-O3 -58°; N1-S2-C5-N6 -60°; C7-N8-C9-O10 160°; N8-C9-N11-C12 -168°; C9-N11-C12-F13 -69° | 0.0
- 2: H25-N1-S2-O3 111°; N1-S2-C5-N6 -65°; C7-N8-C9-O10 175°; N8-C9-N11-C12 164°; C9-N11-C12-F13 72° | 0.3
- 3: H25-N1-S2-O3 111°; N1-S2-C5-N6 -65°; C7-N8-C9-O10 178°; N8-C9-N11-C12 167°; C9-N11-C12-F13 71° | 0.3
- 4: H25-N1-S2-O3 13°; N1-S2-C5-N6 46°; C7-N8-C9-O10 -8°; N8-C9-N11-C12 -164°; C9-N11-C12-F13 -71° | 3.2
- 5: H25-N1-S2-O3 11°; N1-S2-C5-N6 49°; C7-N8-C9-O10 -6°; N8-C9-N11-C12 166°; C9-N11-C12-F13 70° | 8.2

### NS(=O)(=O)[C@@H]1NCN[C@@H]2CNCCCC[C@@H]12

- 1: H17-N1-S2-O3 -172°; N1-S2-C5-N6 61°; S2 on C5 equatorial; C10 on C9 equatorial; C15 on C16 equatorial | 0.0
- 2: H17-N1-S2-O3 39°; N1-S2-C5-N6 -57°; S2 on C5 equatorial; C10 on C9 equatorial; C15 on C16 equatorial | 0.9
- 3: H17-N1-S2-O3 23°; N1-S2-C5-N6 66°; S2 on C5 equatorial; C10 on C9 equatorial; C15 on C16 equatorial | 4.3
- 4: H17-N1-S2-O3 -160°; N1-S2-C5-N6 -63°; S2 on C5 equatorial; C10 on C9 equatorial; C15 on C16 equatorial | 4.9
- 5: H17-N1-S2-O3 -141°; N1-S2-C5-N6 -37°; S2 on C5 equatorial; C10 on C9 equatorial; C15 on C16 equatorial | 7.4